Vibrations (computed, isolated molecules, harmonic)

C=C(C)[C@@H](O)/C=C\C(=O)CCl, C8H11ClO2:

Vibrational wavenumbers, cm⁻¹: 27, 45, 68, 92, 140, 150, 173, 202, 290, 306, 330, 381, 419, 472, 509, 541, 570, 625, 702, 728, 764, 819, 847, 898, 937, 945, 985, 1005, 1014, 1044, 1074, 1120, 1142, 1234, 1238, 1259, 1284, 1306, 1328, 1412, 1430, 1442, 1460, 1466, 1490, 1501, 1658, 1715, 1730, 2997, 3027, 3083, 3084, 3131, 3155, 3157, 3173, 3187, 3256, 3762
Zero-point energy: 463 kJ/mol
Entropy at 298.15 K (vibrations below 60 cm^-1 counted as 60): 463.1 J/(mol K)
Rotational constants (GHz): 1.937, 0.436, 0.380

Cl[C@@]1(/N=C/Oc2nnon2)CCOCO1, C6H7ClN4O4:

Vibrational wavenumbers, cm⁻¹: 25, 40, 59, 84, 141, 167, 217, 248, 280, 320, 343, 411, 422, 463, 482, 514, 521, 606, 652, 668, 697, 698, 752, 839, 863, 904, 946, 963, 994, 1018, 1043, 1048, 1093, 1105, 1123, 1145, 1188, 1216, 1247, 1258, 1284, 1313, 1341, 1365, 1389, 1402, 1445, 1471, 1483, 1509, 1528, 1609, 1732, 3029, 3032, 3069, 3137, 3140, 3170, 3217
Zero-point energy: 404 kJ/mol
Entropy at 298.15 K (vibrations below 60 cm^-1 counted as 60): 473.5 J/(mol K)
Rotational constants (GHz): 1.222, 0.275, 0.272

C[Si](C)(C)C[C@@H](O)[C@@H](O)C(=O)O, C7H16O4Si:

Vibrational wavenumbers, cm⁻¹: 33, 50, 69, 86, 108, 131, 154, 166, 174, 180, 195, 209, 233, 235, 272, 301, 362, 388, 419, 464, 478, 568, 600, 651, 657, 678, 692, 701, 711, 724, 750, 800, 823, 863, 866, 882, 895, 943, 1022, 1113, 1137, 1152, 1190, 1227, 1266, 1285, 1287, 1294, 1301, 1329, 1360, 1391, 1426, 1452, 1458, 1462, 1465, 1468, 1472, 1474, 1482, 1810, 3010, 3024, 3025, 3028, 3056, 3059, 3085, 3104, 3105, 3107, 3109, 3116, 3126, 3750, 3768, 3784
Zero-point energy: 605 kJ/mol
Entropy at 298.15 K (vibrations below 60 cm^-1 counted as 60): 530.9 J/(mol K)
Rotational constants (GHz): 1.241, 0.448, 0.412

C#CC(=C)/C=C/B(O)O, C6H7BO2:

Vibrational wavenumbers, cm⁻¹: 43, 93, 112, 156, 170, 274, 287, 331, 473, 493, 514, 538, 587, 620, 634, 658, 679, 726, 792, 858, 874, 927, 989, 1016, 1019, 1036, 1230, 1328, 1335, 1377, 1428, 1439, 1629, 1671, 2163, 3130, 3159, 3161, 3260, 3462, 3862, 3896
Zero-point energy: 314 kJ/mol
Entropy at 298.15 K (vibrations below 60 cm^-1 counted as 60): 404.5 J/(mol K)
Rotational constants (GHz): 3.108, 0.806, 0.640